Bond dissociation enthalpies, calculated (isolated molecules, 298.15 K, ±0.5 kcal/mol)

CC#CC(O)(O)Cc1ccc(F)cc1

bond,radicals formed,bond dissociation enthalpy (kcal/mol)
C-C,[CH3] + [C]#CC(O)(O)Cc1ccc(F)cc1,126.5
C-C,[C]#CC + O[C](O)Cc1ccc(F)cc1,119.7
C-O,CC#C[C](O)Cc1ccc(F)cc1 + [OH],87.8
C-C,CC#C[C](O)O + [CH2]c1ccc(F)cc1,69.6
C-C,[CH2]C(O)(O)C#CC + Fc1cc[c]cc1,106.7
C-F,CC#CC(O)(O)Cc1cc[c]cc1 + [F],126.6
C-H,[CH2]C#CC(O)(O)Cc1ccc(F)cc1 + [H],91.6
O-H,CC#CC([O])(O)Cc1ccc(F)cc1 + [H],108.9
C-H,CC#CC(O)(O)[CH]c1ccc(F)cc1 + [H],91.2
C-H,CC#CC(O)(O)Cc1[c]cc(F)cc1 + [H],113.7
C-H,CC#CC(O)(O)Cc1c[c]c(F)cc1 + [H],115.1

C=CC(NC(=O)c1ccccc1)SC

bond,radicals formed,bond dissociation enthalpy (kcal/mol)
C-C,[CH]=C + CS[CH]NC(=O)c1ccccc1,92.0
C-N,C=C[CH]SC + [NH]C(=O)c1ccccc1,77.1
C-N,C=CC([NH])SC + O=[C]c1ccccc1,96.3
C-C,C=CC(N[C]=O)SC + [c]1ccccc1,101.5
C-S,C=C[CH]NC(=O)c1ccccc1 + C[S],53.8
C-S,C=CC([S])NC(=O)c1ccccc1 + [CH3],75.7
C-H,[CH]=CC(NC(=O)c1ccccc1)SC + [H],111.5
C-H,C=[C]C(NC(=O)c1ccccc1)SC + [H],110.1
C-H,C=C[C](NC(=O)c1ccccc1)SC + [H],81.9
N-H,C=CC([N]C(=O)c1ccccc1)SC + [H],104.5
C-H,C=CC(NC(=O)c1[c]cccc1)SC + [H],110.7
C-H,C=CC(NC(=O)c1c[c]ccc1)SC + [H],113.0
C-H,C=CC(NC(=O)c1cc[c]cc1)SC + [H],113.0
C-H,[CH2]SC(C=C)NC(=O)c1ccccc1 + [H],94.8

N#Cc1ccc(CC(=O)SCCO)cc1

bond,radicals formed,bond dissociation enthalpy (kcal/mol)
C-C,[C]#N + O=C(Cc1cc[c]cc1)SCCO,133.8
C-C,N#Cc1cc[c]cc1 + [CH2]C(=O)SCCO,97.8
C-C,[CH2]c1ccc(C#N)cc1 + O=[C]SCCO,69.5
C-S,N#Cc1ccc(C[C]=O)cc1 + OCC[S],76.3
C-S,N#Cc1ccc(CC(=O)[S])cc1 + [CH2]CO,79.8
C-C,[CH2]SC(=O)Cc1ccc(C#N)cc1 + [CH2]O,82.3
C-O,[CH2]CSC(=O)Cc1ccc(C#N)cc1 + [OH],94.2
C-H,N#Cc1[c]cc(CC(=O)SCCO)cc1 + [H],114.5
C-H,N#Cc1c[c]c(CC(=O)SCCO)cc1 + [H],113.6
C-H,N#Cc1ccc([CH]C(=O)SCCO)cc1 + [H],83.9
C-H,N#Cc1ccc(CC(=O)S[CH]CO)cc1 + [H],96.9
C-H,N#Cc1ccc(CC(=O)SC[CH]O)cc1 + [H],91.0
O-H,N#Cc1ccc(CC(=O)SCC[O])cc1 + [H],106.2

C=CCC(O)(Cl)C#N

bond,radicals formed,bond dissociation enthalpy (kcal/mol)
C-C,[CH]=C + [CH2]C(O)(Cl)C#N,102.2
C-C,[CH2]C=C + N#C[C](O)Cl,67.7
C-O,C=CC[C](Cl)C#N + [OH],86.2
C-Cl,C=CC[C](O)C#N + [Cl],70.3
C-C,C=CC[C](O)Cl + [C]#N,108.8
C-H,[CH]=CCC(O)(Cl)C#N + [H],112.1
C-H,C=[C]CC(O)(Cl)C#N + [H],109.5
C-H,C=C[CH]C(O)(Cl)C#N + [H],89.9
O-H,C=CCC([O])(Cl)C#N + [H],109.8

NCNCCl

bond,radicals formed,bond dissociation enthalpy (kcal/mol)
C-N,[NH2] + [CH2]NCCl,82.9
C-N,[CH2]N + [NH]CCl,82.6
C-N,[NH]CN + [CH2]Cl,85.8
C-Cl,[CH2]NCN + [Cl],82.1
N-H,[NH]CNCCl + [H],101.2
C-H,N[CH]NCCl + [H],93.1
N-H,NC[N]CCl + [H],99.5
C-H,NCN[CH]Cl + [H],96.8

C=C=CCc1ccccc1

bond,radicals formed,bond dissociation enthalpy (kcal/mol)
C-C,[CH]=C=C + [CH2]c1ccccc1,67.2
C-C,[CH2]C=C=C + [c]1ccccc1,89.7
C-H,[CH]=C=CCc1ccccc1 + [H],90.0
C-H,C=C=[C]Cc1ccccc1 + [H],88.8
C-H,C=C=C[CH]c1ccccc1 + [H],79.3
C-H,C=C=CCc1[c]cccc1 + [H],112.6
C-H,C=C=CCc1c[c]ccc1 + [H],112.4
C-H,C=C=CCc1cc[c]cc1 + [H],112.9

NC(CS)CC(=O)O

bond,radicals formed,bond dissociation enthalpy (kcal/mol)
C-N,[NH2] + O=C(O)C[CH]CS,87.6
C-C,N[CH]CC(=O)O + [CH2]S,77.7
C-S,[CH2]C(N)CC(=O)O + [SH],76.2
C-C,N[CH]CS + [CH2]C(=O)O,79.3
C-C,[CH2]C(N)CS + O=[C]O,94.4
C-O,NC(CS)C[C]=O + [OH],110.4
N-H,[NH]C(CS)CC(=O)O + [H],102.3
C-H,N[C](CS)CC(=O)O + [H],90.7
C-H,NC([CH]S)CC(=O)O + [H],93.5
S-H,NC(C[S])CC(=O)O + [H],87.5
C-H,NC([CH]C(=O)O)CS + [H],96.7
O-H,NC(CS)CC([O])=O + [H],111.0

FC(F)c1ncon1

bond,radicals formed,bond dissociation enthalpy (kcal/mol)
C-F,[F] + F[CH]c1ncon1,109.2
C-C,F[CH]F + [c]1ncon1,109.2
C-H,F[C](F)c1ncon1 + [H],97.6
C-H,FC(F)c1n[c]on1 + [H],120.0